**Calculated proton affinities of C#Cc1cccc(C2CC2)n1 (gas phase, 298.15 K, machine-learned potential, ±2 kJ/mol)**

ion formed: atom; proton affinity (kJ/mol)
C#Cc1cccc(C2CC2)[nH+]1: N; 951.6